Conformers, computed (isolated molecules, atoms numbered as in the SMILES, hydrogens last, ±0.4 kJ/mol)

C=CCC#CCC1CC1

conformer: shape, relative energy (kJ/mol)
- 1: C1-C2-C3-C4 0°; C5-C6-C7-C8 36°, 0.0
- 2: C1-C2-C3-C4 -1°; C5-C6-C7-C8 -35°, 1.1
- 3: C1-C2-C3-C4 0°; C5-C6-C7-C8 -35°, 1.5
- 4: C1-C2-C3-C4 -1°; C5-C6-C7-C8 84°, 2.2
- 5: C1-C2-C3-C4 0°; C5-C6-C7-C8 84°, 3.3

C=C[C@@H]1CC(=O)N(C2CC2)C1

- 1: C1-C2-C3-C4 -123°; C5-N7-C8-C9 63°, 0.0
- 2: C1-C2-C3-C4 -124°; C5-N7-C8-C9 -132°, 2.2
- 3: C1-C2-C3-C4 -7°; C5-N7-C8-C9 63°, 3.1
- 4: C1-C2-C3-C4 10°; C5-N7-C8-C9 -127°, 3.3
- 5: C1-C2-C3-C4 127°; C5-N7-C8-C9 64°, 4.2

N#CCCCCB(O)O

- 1: C2-C3-C4-C5 -64°; C3-C4-C5-C6 158°; C4-C5-C6-B7 -68°; C5-C6-B7-O8 164°; C6-B7-O8-H18 178°, 0.0
- 2: C2-C3-C4-C5 -63°; C3-C4-C5-C6 180°; C4-C5-C6-B7 68°; C5-C6-B7-O8 -167°; C6-B7-O8-H18 2°, 0.4
- 3: C2-C3-C4-C5 -62°; C3-C4-C5-C6 -177°; C4-C5-C6-B7 -67°; C5-C6-B7-O8 168°; C6-B7-O8-H18 -1°, 3.1

C=C(C)c1nccc(C(C)C)n1

- 1: C1-C2-C4-N5 0°; C7-C8-C9-C10 119°, 0.0
- 2: C1-C2-C4-N5 -180°; C7-C8-C9-C10 119°, 0.3
- 3: C1-C2-C4-N5 180°; C7-C8-C9-C10 -62°, 3.6
- 4: C1-C2-C4-N5 0°; C7-C8-C9-C10 -62°, 4.0